## Calculated conformers (gas phase, atoms numbered as in the SMILES, hydrogens last, ±0.1 kcal/mol)

### C(=C\C1CC1)/OCc1cccs1

conformer,shape,ΔE (kcal/mol)
1,C1-C2-C3-C4 29°; C2-C1-O6-C7 -1°; C1-O6-C7-C8 -178°; O6-C7-C8-C9 116°,0.00
2,C1-C2-C3-C4 103°; C2-C1-O6-C7 -1°; C1-O6-C7-C8 73°; O6-C7-C8-C9 -140°,0.05
3,C1-C2-C3-C4 -31°; C2-C1-O6-C7 1°; C1-O6-C7-C8 72°; O6-C7-C8-C9 -137°,0.15
4,C1-C2-C3-C4 101°; C2-C1-O6-C7 -2°; C1-O6-C7-C8 74°; O6-C7-C8-C9 33°,0.55
5,C1-C2-C3-C4 -29°; C2-C1-O6-C7 -3°; C1-O6-C7-C8 76°; O6-C7-C8-C9 30°,0.59

### CC(C)C[C@@H](N)CS

conformer,shape,ΔE (kcal/mol)
1,C1-C2-C4-C5 -179°; C2-C4-C5-N6 61°; C4-C5-N6-H19 -58°; C4-C5-C7-S8 179°; C5-C7-S8-H23 81°,0.00
2,C1-C2-C4-C5 60°; C2-C4-C5-N6 57°; C4-C5-N6-H19 57°; C4-C5-C7-S8 179°; C5-C7-S8-H23 -67°,0.05

### C=CC(C=C)O/C=C/c1cccs1

conformer,shape,ΔE (kcal/mol)
1,C1-C2-C3-C4 -113°; C2-C3-C4-C5 -110°; C2-C3-O6-C7 82°; C3-O6-C7-C8 -8°; C7-C8-C9-C10 176°,0.00
2,C1-C2-C3-C4 -119°; C2-C3-C4-C5 -118°; C2-C3-O6-C7 167°; C3-O6-C7-C8 167°; C7-C8-C9-C10 175°,0.12
3,C1-C2-C3-C4 -19°; C2-C3-C4-C5 107°; C2-C3-O6-C7 -161°; C3-O6-C7-C8 -2°; C7-C8-C9-C10 180°,0.14
4,C1-C2-C3-C4 118°; C2-C3-C4-C5 -19°; C2-C3-O6-C7 69°; C3-O6-C7-C8 -170°; C7-C8-C9-C10 -180°,0.33
5,C1-C2-C3-C4 107°; C2-C3-C4-C5 120°; C2-C3-O6-C7 77°; C3-O6-C7-C8 -2°; C7-C8-C9-C10 4°,0.90

### C=CC(C=C)O/C=C\c1cccs1

conformer,shape,ΔE (kcal/mol)
1,C1-C2-C3-C4 -117°; C2-C3-C4-C5 20°; C2-C3-O6-C7 -69°; C3-O6-C7-C8 172°; C7-C8-C9-C10 -180°,0.00
2,C1-C2-C3-C4 -123°; C2-C3-C4-C5 -115°; C2-C3-O6-C7 167°; C3-O6-C7-C8 171°; C7-C8-C9-C10 -3°,0.47
3,C1-C2-C3-C4 -112°; C2-C3-C4-C5 -113°; C2-C3-O6-C7 -160°; C3-O6-C7-C8 -158°; C7-C8-C9-C10 -4°,0.51
4,C1-C2-C3-C4 117°; C2-C3-C4-C5 -19°; C2-C3-O6-C7 70°; C3-O6-C7-C8 -179°; C7-C8-C9-C10 1°,0.69
5,C1-C2-C3-C4 116°; C2-C3-C4-C5 -120°; C2-C3-O6-C7 171°; C3-O6-C7-C8 176°; C7-C8-C9-C10 4°,0.93

### CC#Cc1ccc(C2CC2)s1

conformer,shape,ΔE (kcal/mol)
1,C6-C7-C8-C9 30°,0.00
2,C6-C7-C8-C9 -35°,0.32